Computed enthalpies of isomers (isolated molecules, 298.15 K)

C9H15NS2 (±0.01 eV)

isomer: relative enthalpy (eV)
C1CC[C@@H]2S[C@H]3SCN[C@]32CC1: 0.000
C1CC[C@@H]2S[C@@H]3SCN[C@@]32CC1: 0.124
C1CC[C@@H]2S[C@@H]3SCN[C@]32CC1: 1.110
C1CC[C@@H]2S[C@H]3SCN[C@@]32CC1: 1.860

C10H15O2P (±0.01 eV)

CP(C)/C=C/C=C/C=C/CC(=O)O: 0.000
CP(C)/C=C/C=C/C=C\CC(=O)O: 0.045
CP(C)/C=C/C=C\C=C\CC(=O)O: 0.062
CP(C)/C=C/C=C\C=C/CC(=O)O: 0.114

C12H12OS (±0.01 eV)

S/C=C/C=C/C=C\Oc1ccccc1: 0.000
S/C=C/C=C/C=C/Oc1ccccc1: 0.021
S/C=C/C=C\C=C/Oc1ccccc1: 0.059
S/C=C/C=C\C=C\Oc1ccccc1: 0.070

C13H12O2S (±0.03 eV)

O=C(Cc1cccs1)OCc1ccccc1: 0.000
O=C(Cc1ccco1)SCc1ccccc1: 0.541
COc1ccc(C(=O)Cc2cccs2)cc1: 0.627
O=C(COc1ccccc1)Cc1cccs1: 0.766
O[C@@H](/C=C/c1cccs1)Oc1ccccc1: 0.931
O/C(=C\c1cccs1)COc1ccccc1: 1.005
O/C(=C\Oc1ccccc1)Cc1cccs1: 1.083
S=C(Cc1ccccc1)OCc1ccco1: 1.129
C(=C/c1cccs1)/OCOc1ccccc1: 1.307
COc1ccc(C(=S)Cc2ccco2)cc1: 1.500
C(=C/Oc1ccccc1)/OCc1cccs1: 1.768
C=C(CO/C=C\c1ccco1)c1cccs1: 2.235

C12H12N8O3 (±0.014 eV)

N#C[C@@H](/C=N\O)Nc1cnc(CO)nc1CC(=O)c1nc[nH]n1: 0.000
N#C[C@@H](/C=N/O)Nc1cnc(CO)nc1CC(=O)c1nc[nH]n1: 0.061

C12H21BClN3O5P2 (±0.015 eV)

CCC[P@@](C)[C@H](CB(O)O)[P@](C)OCOC(=O)c1cc(Cl)nnn1: 0.000
CCC[P@@](C)[C@@H](CB(O)O)[P@](C)OCOC(=O)c1cc(Cl)nnn1: 0.011
CCC[P@@](C)[C@@H](CB(O)O)[P@@](C)OCOC(=O)c1cc(Cl)nnn1: 0.064
CCC[P@@](C)[C@H](CB(O)O)[P@@](C)OCOC(=O)c1cc(Cl)nnn1: 0.161

C9H8N2O3 (±0.01 eV)

O=[N+]([O-])/C=C/C=N/Oc1ccccc1: 0.000
O=[N+]([O-])/C=C/C=N\Oc1ccccc1: 0.060
O=[N+]([O-])/C=C\C=N\Oc1ccccc1: 0.072
O=[N+]([O-])/C=C\C=N/Oc1ccccc1: 0.153

C15H24N4O2 (±0.013 eV)

N[C@@H]1CC[C@@](N)(/C=N/O)C[C@H]1Nc1ccccc1CCO: 0.000
N[C@@H]1CC[C@](N)(/C=N/O)C[C@@H]1Nc1ccccc1CCO: 0.039
N[C@@H]1CC[C@@](N)(/C=N\O)C[C@@H]1Nc1ccccc1CCO: 0.145
N[C@@H]1CC[C@@](N)(/C=N\O)C[C@H]1Nc1ccccc1CCO: 0.195